Proton affinities (calculated, isolated molecules, 298.15 K, from a machine-learned potential, ±0.02 eV)

CC(C)C(N)C(=O)NCC(F)(F)F:

ion formed: atom; proton affinity (eV)
CC(C)C([NH3+])C(=O)NCC(F)(F)F: N; 9.558
CC(C)C(N)C(=[OH+])NCC(F)(F)F: O; 9.381

CC(C)C(N)C(=O)NCC1CC1:

CC(C)C([NH3+])C(=O)NCC1CC1: N; 9.879
CC(C)C(N)C(=[OH+])NCC1CC1: O; 9.849

CC(C)C(N)C(=O)NCF:

CC(C)C([NH3+])C(=O)NCF: N; 9.540
CC(C)C(N)C(=[OH+])NCF: O; 9.330

CC(C)C(N)C(=O)NCN(C)C:

CC(C)C(N)C(=O)NC[NH+](C)C: N; 10.242
CC(C)C(N)C(=[OH+])NCN(C)C: O; 9.997
CC(C)C([NH3+])C(=O)NCN(C)C: N; 9.889